## Calculated vibrations (isolated molecules, harmonic)

### OCOB(O)N1CCNC1, C4H11BN2O3

Harmonic vibrations (cm^-1): 32, 82, 102, 116, 164, 195, 238, 304, 312, 385, 455, 553, 627, 654, 678, 683, 793, 872, 899, 954, 964, 979, 1033, 1044, 1058, 1122, 1133, 1148, 1168, 1203, 1223, 1243, 1284, 1323, 1334, 1345, 1366, 1394, 1397, 1468, 1472, 1504, 1526, 1533, 1544, 1550, 3027, 3033, 3056, 3061, 3079, 3118, 3124, 3131, 3502, 3814, 3832
Zero-point energy: 111.8 kcal/mol
Entropy at 298.15 K (vibrations below 60 cm^-1 counted as 60): 419.3 J/(mol K)
Rotational constants (GHz): 3.458, 0.687, 0.602

### C[C@]1(C#C[C@H]2Nc3n[nH]nc32)OC[C@@H]1Br, C9H9BrN4O

Harmonic vibrations (cm^-1): 6, 23, 51, 67, 112, 142, 174, 210, 243, 261, 283, 298, 356, 386, 410, 441, 516, 535, 570, 592, 657, 664, 699, 731, 781, 834, 875, 890, 927, 952, 975, 984, 1008, 1065, 1084, 1116, 1120, 1125, 1143, 1164, 1189, 1204, 1229, 1269, 1276, 1316, 1344, 1356, 1412, 1416, 1486, 1492, 1494, 1527, 1531, 1562, 2308, 3052, 3057, 3114, 3127, 3140, 3143, 3157, 3518, 3688
Zero-point energy: 111.3 kcal/mol
Entropy at 298.15 K (vibrations below 60 cm^-1 counted as 60): 503.0 J/(mol K)
Rotational constants (GHz): 0.835, 0.191, 0.172

### C[C@]1(C#C[C@@H]2Nc3n[nH]nc32)OC[C@H]1Br, C9H9BrN4O

Harmonic vibrations (cm^-1): 10, 27, 40, 70, 107, 130, 176, 210, 234, 242, 276, 300, 343, 390, 407, 456, 492, 552, 571, 627, 632, 660, 702, 736, 781, 832, 863, 870, 936, 957, 970, 985, 1002, 1073, 1095, 1120, 1124, 1127, 1144, 1167, 1184, 1194, 1247, 1265, 1280, 1308, 1345, 1355, 1412, 1416, 1486, 1494, 1498, 1524, 1530, 1562, 2311, 3049, 3056, 3115, 3130, 3137, 3142, 3146, 3503, 3690
Zero-point energy: 111.2 kcal/mol
Entropy at 298.15 K (vibrations below 60 cm^-1 counted as 60): 502.8 J/(mol K)
Rotational constants (GHz): 0.806, 0.249, 0.216

### COC(=O)c1ccc(CN)c(/C=N/O)c1, C10H12N2O3

Harmonic vibrations (cm^-1): 39, 65, 77, 103, 126, 144, 154, 163, 186, 220, 282, 291, 309, 333, 351, 363, 408, 415, 444, 518, 532, 572, 650, 688, 754, 768, 792, 830, 864, 886, 919, 939, 950, 977, 990, 994, 1034, 1106, 1128, 1148, 1183, 1186, 1214, 1223, 1233, 1295, 1310, 1326, 1342, 1376, 1397, 1421, 1467, 1482, 1494, 1496, 1509, 1533, 1612, 1650, 1656, 1676, 1778, 3058, 3067, 3115, 3117, 3150, 3176, 3180, 3192, 3221, 3499, 3588, 3839
Zero-point energy: 135.2 kcal/mol
Entropy at 298.15 K (vibrations below 60 cm^-1 counted as 60): 507.1 J/(mol K)
Rotational constants (GHz): 1.229, 0.296, 0.244

### CS(=O)(=O)/C=N/CO, C3H7NO3S

Harmonic vibrations (cm^-1): 55, 105, 144, 194, 232, 234, 308, 334, 346, 408, 453, 522, 622, 734, 902, 912, 967, 976, 1000, 1026, 1101, 1174, 1256, 1303, 1356, 1375, 1395, 1407, 1452, 1459, 1496, 1705, 3062, 3071, 3101, 3122, 3176, 3195, 3844
Zero-point energy: 70.8 kcal/mol
Entropy at 298.15 K (vibrations below 60 cm^-1 counted as 60): 393.0 J/(mol K)
Rotational constants (GHz): 3.669, 0.945, 0.893

### CS(=O)(=O)/C=N\CO, C3H7NO3S

Harmonic vibrations (cm^-1): 48, 143, 178, 190, 216, 243, 329, 365, 400, 475, 563, 596, 600, 732, 786, 848, 945, 971, 981, 1072, 1117, 1176, 1270, 1339, 1354, 1362, 1410, 1458, 1462, 1462, 1545, 1685, 3026, 3061, 3107, 3146, 3168, 3177, 3760
Zero-point energy: 71.1 kcal/mol
Entropy at 298.15 K (vibrations below 60 cm^-1 counted as 60): 383.3 J/(mol K)
Rotational constants (GHz): 3.278, 1.273, 1.186